Enthalpies of isomers of C14H15N5OS (calculated, gas phase, 298.15 K, machine-learned potential, ±1.3 kJ/mol)

| isomer | ΔH relative to the lowest isomer listed (kJ/mol) |
| --- | --- |
| O=C(c1cccnc1)[C@@H](Cc1nnsn1)[C@]12CC[C@H]1CN2 | 0 |
| O=C(c1cccnc1)[C@@H](Cc1nnsn1)[C@@]12CC[C@@H]1CN2 | 0 |